**Conformers of NN(F)C(=O)O (computed, isolated molecules, atoms numbered as in the SMILES, hydrogens last, ±0.1 kcal/mol)**

conformer: shape | relative energy (kcal/mol)
1: H7-N1-N2-F3 -118°; N1-N2-C4-O5 -33°; N2-C4-O6-H9 -12° | 0.00
2: H7-N1-N2-F3 77°; N1-N2-C4-O5 -144°; N2-C4-O6-H9 -11° | 0.98
3: H7-N1-N2-F3 -124°; N1-N2-C4-O5 -28°; N2-C4-O6-H9 175° | 1.62
4: H7-N1-N2-F3 -107°; N1-N2-C4-O5 -145°; N2-C4-O6-H9 173° | 4.18